Acidities (computed, isolated molecules, 298.15 K, from a machine-learned potential, ±2 kJ/mol)

**NCC(=O)C1CCSC1**

ion formed,atom,deprotonation enthalpy (kJ/mol)
N[CH-]C(=O)C1CCSC1,C,1489
NCC(=O)[C-]1CCSC1,C,1490
[NH-]CC(=O)C1CCSC1,N,1579

**CC(C)C(C)CCO**

ion formed,atom,deprotonation enthalpy (kJ/mol)
CC(C)C(C)CC[O-],O,1566